## Enthalpies of isomers, computed (isolated molecules, 298.15 K, ±0.8 kJ/mol)

### C10H14N2

isomer: ΔH relative to the lowest isomer listed (kJ/mol)
CC(C)/C=N/Cc1ccncc1: 0.0
CC(C)/C=N\Cc1ccncc1: 14.6

### C3H7FN2O

CO[C@@H]1N[C@@]1(N)F: 0.0
CO[C@@H]1N[C@]1(N)F: 2.3